Bonds broken and formed, calculated (gas phase, 298.15 K, bond dissociation enthalpies in kcal/mol, ±0.6 kcal/mol)

C=Cc1cc(-c2ccccc2)no1 + F (hydrogen fluoride) → Fc1ccccc1 (fluorobenzene) + C=Cc1ccno1
Broken: C-C in C=Cc1cc(-c2ccccc2)no1 123.4, F-H in F (hydrogen fluoride) 136.3
Formed: C-F in Fc1ccccc1 (fluorobenzene) 126.6, C-H in C=Cc1ccno1 117.0
ΔH = 259.7 - 243.6 = 16.1 kcal/mol